Computed electron affinities of radicals (gas phase, 298.15 K, ±0.5 kcal/mol):

| radical | anion | electron affinity (kcal/mol) |
| --- | --- | --- |
| [CH2]C(=O)C1CC(=O)N(N)C1 | [CH2-]C(=O)C1CC(=O)N(N)C1 | 54.6 |
| CC(=O)[C]1CC(=O)N(N)C1 | CC(=O)[C-]1CC(=O)N(N)C1 | 46.4 |
| CC(=O)C1[CH]C(=O)N(N)C1 | CC(=O)C1[CH-]C(=O)N(N)C1 | 48.7 |
| CC(=O)C1CC(=O)N([NH])C1 | CC(=O)C1CC(=O)N([NH-])C1 | 30.4 |
| [CH2]C(=O)C1CC(=O)N(O)C1 | [CH2-]C(=O)C1CC(=O)N(O)C1 | 57.8 |
| CC(=O)[C]1CC(=O)N(O)C1 | CC(=O)[C-]1CC(=O)N(O)C1 | 50.5 |
| CC(=O)C1[CH]C(=O)N(O)C1 | CC(=O)C1[CH-]C(=O)N(O)C1 | 55.2 |
| CC(=O)C1CC(=O)N([O])C1 | CC(=O)C1CC(=O)N([O-])C1 | 45.3 |
| [CH2]C(=O)C1CC(=O)N(S(C)(=O)=O)C1 | [CH2-]C(=O)C1CC(=O)N(S(C)(=O)=O)C1 | 64.5 |
| CC(=O)[C]1CC(=O)N(S(C)(=O)=O)C1 | CC(=O)[C-]1CC(=O)N(S(C)(=O)=O)C1 | 54.0 |
| CC(=O)C1[CH]C(=O)N(S(C)(=O)=O)C1 | CC(=O)C1[CH-]C(=O)N(S(C)(=O)=O)C1 | 62.5 |
| [CH2]S(=O)(=O)N1CC(C(C)=O)CC1=O | [CH2-]S(=O)(=O)N1CC(C(C)=O)CC1=O | 65.0 |